**Reaction thermochemistry (computed, isolated molecules, 298.15 K, ±3 kJ/mol)**

reaction: heat of reaction (kJ/mol)
CSCC(C)C(C)C + ClCl -> CSCC(C)C(C)CCl + Cl: -123.5